Computed bond lengths and angles of CNc1ccnc(Br)c1 (isolated molecules, atoms numbered as in the SMILES, hydrogens last)

| bond | length (Å) |
| --- | --- |
| C1-N2 | 1.445 |
| N2-C3 | 1.367 |
| C3:C4 | 1.406 |
| C4:C5 | 1.377 |
| C5:N6 | 1.345 |
| N6:C7 | 1.314 |
| C7-Br8 | 1.899 |
| C7:C9 | 1.390 |
| C9:C3 | 1.397 |

| angle | value (degrees) |
| --- | --- |
| C1-N2-C3 | 121.7 |
| N2-C3-C4 | 120.6 |
| N2-C3-C9 | 122.1 |
| C4-C3-C9 | 117.3 |
| C3-C4-C5 | 119.2 |
| C4-C5-N6 | 124.3 |
| C5-N6-C7 | 115.3 |
| N6-C7-Br8 | 116.2 |
| N6-C7-C9 | 126.5 |
| Br8-C7-C9 | 117.3 |
| C7-C9-C3 | 117.5 |